## Computed bond dissociation enthalpies (isolated molecules, 298.15 K, some bonds left out, ±0.02 eV)

### N#Cc1ccc(N)nn1

bond: radicals formed; bond dissociation enthalpy (eV)
C-C: [C]#N + Nc1cc[c]nn1; 5.550
C-H: N#Cc1[c]cc(N)nn1 + [H]; 4.892
C-H: N#Cc1c[c]c(N)nn1 + [H]; 4.831
C-N: N#Cc1cc[c]nn1 + [NH2]; 4.728
N-H: N#Cc1ccc([NH])nn1 + [H]; 4.252

### NC(=O)c1ccc(-c2ccccc2)nn1

N-H: [NH]C(=O)c1ccc(-c2ccccc2)nn1 + [H]; 5.062
C-C: NC(=O)c1cc[c]nn1 + [c]1ccccc1; 5.050
C-H: NC(=O)c1[c]cc(-c2ccccc2)nn1 + [H]; 4.957
C-H: NC(=O)c1ccc(-c2cc[c]cc2)nn1 + [H]; 4.899
C-H: NC(=O)c1ccc(-c2c[c]ccc2)nn1 + [H]; 4.893
C-H: NC(=O)c1ccc(-c2[c]cccc2)nn1 + [H]; 4.837
C-H: NC(=O)c1c[c]c(-c2ccccc2)nn1 + [H]; 4.792
C-N: [NH2] + O=[C]c1ccc(-c2ccccc2)nn1; 4.596
C-C: N[C]=O + [c]1ccc(-c2ccccc2)nn1; 4.423

### NC(=O)c1ccc(Br)nn1

N-H: [NH]C(=O)c1ccc(Br)nn1 + [H]; 5.086
C-H: NC(=O)c1[c]cc(Br)nn1 + [H]; 4.976
C-H: NC(=O)c1c[c]c(Br)nn1 + [H]; 4.908
C-N: [NH2] + O=[C]c1ccc(Br)nn1; 4.620
C-C: N[C]=O + Brc1cc[c]nn1; 4.412
C-Br: NC(=O)c1cc[c]nn1 + [Br]; 3.377

### NC(=O)c1ccc(C2CC2)nn1

N-H: [NH]C(=O)c1ccc(C2CC2)nn1 + [H]; 5.056
C-H: NC(=O)c1[c]cc(C2CC2)nn1 + [H]; 4.953
C-C: NC(=O)c1cc[c]nn1 + [CH]1CC1; 4.917
C-H: NC(=O)c1c[c]c(C2CC2)nn1 + [H]; 4.844
C-H: NC(=O)c1ccc(C2[CH]C2)nn1 + [H]; 4.764
C-N: [NH2] + O=[C]c1ccc(C2CC2)nn1; 4.583
C-C: N[C]=O + [c]1ccc(C2CC2)nn1; 4.427
C-H: NC(=O)c1ccc([C]2CC2)nn1 + [H]; 4.393

### NC(=O)c1ccc(C=O)nn1

N-H: [NH]C(=O)c1ccc(C=O)nn1 + [H]; 5.092
C-H: NC(=O)c1[c]cc(C=O)nn1 + [H]; 4.984
C-H: NC(=O)c1c[c]c(C=O)nn1 + [H]; 4.955
C-N: [NH2] + O=[C]c1ccc(C=O)nn1; 4.628
C-C: N[C]=O + O=Cc1cc[c]nn1; 4.393
C-C: NC(=O)c1cc[c]nn1 + [CH]=O; 4.109
C-H: NC(=O)c1ccc([C]=O)nn1 + [H]; 4.081

### NC(=O)c1ccc(CO)nn1

N-H: [NH]C(=O)c1ccc(CO)nn1 + [H]; 5.079
C-H: NC(=O)c1[c]cc(CO)nn1 + [H]; 4.986
C-H: NC(=O)c1c[c]c(CO)nn1 + [H]; 4.861
O-H: NC(=O)c1ccc(C[O])nn1 + [H]; 4.612
C-N: [NH2] + O=[C]c1ccc(CO)nn1; 4.608
C-C: N[C]=O + OCc1cc[c]nn1; 4.411
C-C: NC(=O)c1cc[c]nn1 + [CH2]O; 4.313
C-O: [CH2]c1ccc(C(N)=O)nn1 + [OH]; 3.649
C-H: NC(=O)c1ccc([CH]O)nn1 + [H]; 3.432

### NC(=O)c1ccc(Cc2ccccc2)nn1

N-H: [NH]C(=O)c1ccc(Cc2ccccc2)nn1 + [H]; 5.061
C-H: NC(=O)c1[c]cc(Cc2ccccc2)nn1 + [H]; 4.957
C-H: NC(=O)c1ccc(Cc2cc[c]cc2)nn1 + [H]; 4.900
C-H: NC(=O)c1ccc(Cc2c[c]ccc2)nn1 + [H]; 4.884
C-H: NC(=O)c1ccc(Cc2[c]cccc2)nn1 + [H]; 4.879
C-H: NC(=O)c1c[c]c(Cc2ccccc2)nn1 + [H]; 4.850
C-N: [NH2] + O=[C]c1ccc(Cc2ccccc2)nn1; 4.596
C-C: N[C]=O + [c]1ccc(Cc2ccccc2)nn1; 4.400
C-C: [CH2]c1ccc(C(N)=O)nn1 + [c]1ccccc1; 4.016
C-C: NC(=O)c1cc[c]nn1 + [CH2]c1ccccc1; 3.914
C-H: NC(=O)c1ccc([CH]c2ccccc2)nn1 + [H]; 3.658

### NC(=O)c1ccc(O)nn1

C-O: NC(=O)c1cc[c]nn1 + [OH]; 5.056
C-H: NC(=O)c1[c]cc(O)nn1 + [H]; 4.985
C-H: NC(=O)c1c[c]c(O)nn1 + [H]; 4.930
C-N: [NH2] + O=[C]c1ccc(O)nn1; 4.576
C-C: N[C]=O + Oc1cc[c]nn1; 4.443
O-H: NC(=O)c1ccc([O])nn1 + [H]; 4.365